**Heats of reaction, calculated (isolated molecules, 298.15 K, machine-learned potential, ±2 kJ/mol)**

{"reaction": "CC(C)(C)C=[O+][O-] + C (methane) → C=[O+][O-] + CC(C)(C)C (neopentane)", "heat_of_reaction_kj_per_mol": 40}
{"reaction": "CC(C)(C)C=[O+][O-] + ClCl (chlorine) → CC(C)(C=[O+][O-])CCl + Cl (hydrogen chloride)", "heat_of_reaction_kj_per_mol": -119}
{"reaction": "CC(C)(C)C=[O+][O-] + C (methane) → CC (ethane) + CC(C)C=[O+][O-]", "heat_of_reaction_kj_per_mol": 13}